Tautomeric equilibria (calculated, isolated molecules, 298.15 K, from a machine-learned potential, ±0.018 eV)

tautomer A	tautomer B	ΔH (A to B) (eV)	ΔG (A to B) (eV)
FC(F)Oc1nn[nH]n1	FC(F)Oc1nnn[nH]1	0.070	0.062